Calculated tautomeric equilibria (gas phase, 298.15 K, ±0.4 kcal/mol):

tautomer A: tautomer B; ΔH (A to B) (kcal/mol); ΔG (A to B) (kcal/mol)
C=CCOC(=O)C(O)Br: C=CCOC(O)C(=O)Br; 11.9; 11.3
C=CCOC(=O)C(O)Br: C=CCOC(O)=C(O)Br; 29.9; 29.6